Relaxed molecules, calculated positions (Å). Atoms in the order of the SMILES, hydrogens last

Positions:
C1 -1.809 -0.193 -1.063
C2 -1.042 0.931 -0.376
C3 -1.897 1.561 0.717
C4 0.274 0.409 0.206
C5 1.159 1.518 0.761
O6 1.066 2.678 0.450
C7 1.120 -0.281 -0.828
C8 1.780 -1.430 -0.691
C9 1.742 -2.266 0.550
F10 2.103 -1.578 1.646
F11 2.574 -3.305 0.446
F12 0.520 -2.759 0.798
H13 -2.755 0.179 -1.456
H14 -1.249 -0.629 -1.890
H15 -2.032 -0.993 -0.354
H16 -0.794 1.701 -1.112
H17 -2.829 1.940 0.299
H18 -1.386 2.389 1.203
H19 -2.152 0.816 1.474
H20 0.064 -0.279 1.028
H21 1.947 1.177 1.455
H22 1.217 0.249 -1.769
H23 2.380 -1.834 -1.493

Bonds of each atom but hydrogen, with their lengths:
C1: C2 1.524, H13 1.090, H14 1.090, H15 1.092
C2: C1 1.524, C3 1.524, C4 1.531, H16 1.094
C3: C2 1.524, H17 1.089, H18 1.088, H19 1.092
C4: C2 1.531, C5 1.524, C7 1.504, H20 1.092
C5: C4 1.524, O6 1.205, H21 1.104
O6: C5 1.205
C7: C4 1.504, C8 1.332, H22 1.084
C8: C7 1.332, C9 1.497, H23 1.080
C9: C8 1.497, F10 1.343, F11 1.335, F12 1.341
F10: C9 1.343
F11: C9 1.335
F12: C9 1.341

Double bonds: C5=O6, C7=C8

SMILES: CC(C)[C@H](C=O)/C=C\C(F)(F)F

---

Positions:
O1 -1.630 0.266 -2.354
C2 -0.880 0.166 -1.431
C3 -0.273 -1.105 -0.867
C4 0.770 -0.633 0.141
C5 0.965 -1.582 1.294
F6 1.834 -1.089 2.180
F7 1.436 -2.758 0.871
F8 -0.178 -1.820 1.947
C9 0.269 0.739 0.602
N10 -0.390 1.210 -0.608
N11 -0.975 2.483 -0.581
O12 -1.484 2.879 -1.601
O13 -0.879 3.067 0.484
H14 0.124 -1.720 -1.668
H15 -1.080 -1.655 -0.381
H16 1.741 -0.522 -0.340
H17 -0.438 0.664 1.428
H18 1.071 1.412 0.886

Bonds of each atom but hydrogen, with their lengths:
O1: C2 1.193
C2: O1 1.193, C3 1.517, N10 1.417
C3: C2 1.517, C4 1.525, H14 1.085, H15 1.091
C4: C3 1.525, C5 1.506, C9 1.532, H16 1.089
C5: C4 1.506, F6 1.335, F7 1.336, F8 1.338
F6: C5 1.335
F7: C5 1.336
F8: C5 1.338
C9: C4 1.532, N10 1.456, H17 1.090, H18 1.085
N10: C2 1.417, C9 1.456, N11 1.401
N11: N10 1.401, O12 1.207, O13 1.218
O12: N11 1.207
O13: N11 1.218

Double bonds: O1=C2, N11=O12

SMILES: O=C1C[C@H](C(F)(F)F)CN1[N+](=O)[O-]

---

Positions:
C1 2.840 2.550 2.670
C2 1.645 1.731 3.152
C3 0.964 1.044 2.057
C4 0.417 0.489 1.132
C5 -0.234 -0.173 0.045
C6 0.280 -0.077 -1.252
C7 -0.349 -0.722 -2.306
C8 -1.496 -1.471 -2.072
C9 -2.199 -2.136 -3.217
F10 -3.120 -1.331 -3.769
F11 -2.838 -3.247 -2.836
F12 -1.351 -2.478 -4.193
C13 -2.019 -1.574 -0.787
C14 -1.391 -0.928 0.266
H15 3.578 1.909 2.193
H16 3.313 3.059 3.507
H17 2.524 3.299 1.945
H18 1.969 0.992 3.885
H19 0.928 2.380 3.659
H20 1.174 0.505 -1.425
H21 0.055 -0.650 -3.305
H22 -2.908 -2.162 -0.612
H23 -1.787 -1.006 1.268

Bonds of each atom but hydrogen, with their lengths:
C1: C2 1.527, H15 1.088, H16 1.088, H17 1.089
C2: C1 1.527, C3 1.461, H18 1.090, H19 1.092
C3: C2 1.461, C4 1.209
C4: C3 1.209, C5 1.430
C5: C4 1.430, C6 1.398, C14 1.399
C6: C5 1.398, C7 1.387, H20 1.081
C7: C6 1.387, C8 1.390, H21 1.080
C8: C7 1.390, C9 1.499, C13 1.391
C9: C8 1.499, F10 1.342, F11 1.337, F12 1.337
F10: C9 1.342
F11: C9 1.337
F12: C9 1.337
C13: C8 1.391, C14 1.386, H22 1.080
C14: C5 1.399, C13 1.386, H23 1.080

Triple bond: C3#C4
Aromatic bonds: C5:C6, C5:C14, C6:C7, C7:C8, C8:C13, C13:C14

SMILES: CCC#Cc1ccc(C(F)(F)F)cc1

---

Positions:
C1 -1.991 1.978 1.910
C2 -1.598 1.250 0.633
C3 -0.316 0.445 0.792
C4 0.080 -0.307 -0.469
C5 1.361 -1.109 -0.293
C6 1.757 -1.882 -1.530
O7 2.032 -0.946 -2.568
H8 -1.210 2.674 2.216
H9 -2.912 2.546 1.780
H10 -2.144 1.273 2.727
H11 -1.469 1.970 -0.179
H12 -2.405 0.581 0.326
H13 -0.439 -0.266 1.616
H14 0.497 1.116 1.086
H15 -0.731 -0.984 -0.756
H16 0.205 0.396 -1.295
H17 1.241 -1.817 0.531
H18 2.183 -0.441 -0.023
H19 0.943 -2.551 -1.827
H20 2.641 -2.491 -1.323
H21 2.277 -1.431 -3.356

Bonds of each atom but hydrogen, with their lengths:
C1: C2 1.522, H8 1.090, H9 1.090, H10 1.090
C2: C1 1.522, C3 1.522, H11 1.093, H12 1.092
C3: C2 1.522, C4 1.521, H13 1.095, H14 1.094
C4: C3 1.521, C5 1.522, H15 1.095, H16 1.092
C5: C4 1.522, C6 1.511, H17 1.093, H18 1.093
C6: C5 1.511, O7 1.424, H19 1.095, H20 1.093
O7: C6 1.424, H21 0.957

SMILES: CCCCCCO

---

Positions:
C1 -1.305 -2.936 -2.583
C2 -1.575 -1.659 -2.328
C3 -0.580 -0.553 -2.085
S4 1.161 -1.108 -1.940
C5 1.098 -1.931 -0.390
C6 2.001 -1.773 0.583
C7 3.141 -0.804 0.591
O8 3.056 0.071 1.702
C9 2.021 1.021 1.536
C10 -0.966 0.336 -0.930
C11 -1.601 -0.171 0.200
C12 -1.910 0.648 1.279
C13 -1.589 2.005 1.254
N14 -1.946 2.843 2.312
C15 -0.959 2.521 0.118
C16 -0.652 1.695 -0.951
H17 -2.105 -3.637 -2.772
H18 -0.289 -3.302 -2.619
H19 -2.609 -1.329 -2.302
H20 -0.539 0.064 -2.987
H21 0.289 -2.641 -0.271
H22 1.889 -2.372 1.481
H23 3.168 -0.234 -0.343
H24 4.088 -1.333 0.702
H25 2.003 1.631 2.435
H26 2.214 1.658 0.668
H27 1.047 0.544 1.402
H28 -1.860 -1.221 0.245
H29 -2.406 0.232 2.147
H30 -1.385 3.674 2.390
H31 -2.035 2.376 3.199
H32 -0.713 3.575 0.077
H33 -0.151 2.112 -1.816

Bonds of each atom but hydrogen, with their lengths:
C1: C2 1.330, H17 1.080, H18 1.081
C2: C1 1.330, C3 1.507, H19 1.086
C3: C2 1.507, S4 1.833, C10 1.508, H20 1.094
S4: C3 1.833, C5 1.756
C5: S4 1.756, C6 1.337, H21 1.083
C6: C5 1.337, C7 1.496, H22 1.085
C7: C6 1.496, O8 1.417, H23 1.095, H24 1.090
O8: C7 1.417, C9 1.415
C9: O8 1.415, H25 1.087, H26 1.094, H27 1.093
C10: C3 1.508, C11 1.392, C16 1.395
C11: C10 1.392, C12 1.389, H28 1.082
C12: C11 1.389, C13 1.395, H29 1.083
C13: C12 1.395, N14 1.396, C15 1.398
N14: C13 1.396, H30 1.006, H31 1.006
C15: C13 1.398, C16 1.385, H32 1.083
C16: C10 1.395, C15 1.385, H33 1.083

Double bonds: C1=C2, C5=C6
Aromatic bonds: C10:C11, C10:C16, C11:C12, C12:C13, C13:C15, C15:C16

SMILES: C=C[C@H](S/C=C\COC)c1ccc(N)cc1

---

Positions:
C1 2.428 -0.162 -1.845
C2 1.626 0.719 -1.256
C3 0.163 0.488 -1.137
Cl4 -0.733 1.739 -2.056
O5 -0.194 0.587 0.226
C6 -1.299 -0.106 0.598
O7 -1.963 -0.766 -0.151
C8 -1.546 0.031 2.073
S9 -0.700 -1.300 2.970
H10 2.039 -1.081 -2.265
H11 3.490 0.014 -1.927
H12 1.998 1.643 -0.835
H13 -0.154 -0.468 -1.539
H14 -2.613 -0.003 2.263
H15 -1.124 0.960 2.447
H16 -1.417 -2.295 2.434

Bonds of each atom but hydrogen, with their lengths:
C1: C2 1.329, H10 1.083, H11 1.080
C2: C1 1.329, C3 1.486, H12 1.081
C3: C2 1.486, Cl4 1.792, O5 1.412, H13 1.084
Cl4: C3 1.792
O5: C3 1.412, C6 1.356
C6: O5 1.356, O7 1.199, C8 1.502
O7: C6 1.199
C8: C6 1.502, S9 1.814, H14 1.084, H15 1.087
S9: C8 1.814, H16 1.338

Double bonds: C1=C2, C6=O7

SMILES: C=C[C@H](Cl)OC(=O)CS